# Calculated bond dissociation enthalpies of CC(=O)CC(=S)c1ccncc1 (gas phase, 298.15 K, ±2 kJ/mol)

| bond | radicals formed | bond dissociation enthalpy (kJ/mol) |
| --- | --- | --- |
| C-C | acetyl radical, C[C]=O + [CH2]C(=S)c1ccncc1 | 271.7 |
| C-C | [CH2]C(C)=O + S=[C]c1ccncc1 | 316.6 |
| C-H | CC(=O)[CH]C(=S)c1ccncc1 + hydrogen atom, [H] | 352.3 |
| C-C | methyl radical, [CH3] + O=[C]CC(=S)c1ccncc1 | 356.1 |
| C-H | [CH2]C(=O)CC(=S)c1ccncc1 + hydrogen atom, [H] | 400.9 |
| C-C | CC(=O)C[C]=S + [c]1ccncc1 | 409.1 |
| C-H | CC(=O)CC(=S)c1c[c]ncc1 + hydrogen atom, [H] | 451.2 |
| C-H | CC(=O)CC(=S)c1[c]cncc1 + hydrogen atom, [H] | 472.2 |